Heats of reaction, computed (gas phase, 298.15 K, ±3 kJ/mol)

reaction: type; reaction enthalpy (kJ/mol); ΔG (kJ/mol)
- COc1cccc(S(C)(=O)=O)n1 + O[N+](=O)[O-] (nitric acid) = COc1ccc([N+](=O)[O-])c(S(C)(=O)=O)n1 + O (water): nitration of the aromatic ring with nitric acid; -82; -76
- COc1cccc(S(C)(=O)=O)n1 + O[N+](=O)[O-] (nitric acid) = COc1cc([N+](=O)[O-])cc(S(C)(=O)=O)n1 + O (water): nitration of the aromatic ring with nitric acid; -108; -102
- COc1cccc(S(C)(=O)=O)n1 + ClCl (chlorine) = CS(=O)(=O)c1cccc(OCCl)n1 + Cl (hydrogen chloride): chlorination of a saturated carbon; -124; -121
- COc1cccc(S(C)(=O)=O)n1 + ClCl (chlorine) = COc1nc(S(C)(=O)=O)ccc1Cl + Cl (hydrogen chloride): chlorination of the aromatic ring; -111; -109
- COc1cccc(S(C)(=O)=O)n1 + ClCl (chlorine) = COc1cc(Cl)cc(S(C)(=O)=O)n1 + Cl (hydrogen chloride): chlorination of the aromatic ring; -118; -116
- COc1cccc(S(C)(=O)=O)n1 + ClCl (chlorine) = COc1cccc(S(=O)(=O)CCl)n1 + Cl (hydrogen chloride): chlorination of a saturated carbon; -98; -95
- CS(=O)(=O)c1cccc(-c2ccccc2)n1 + O[N+](=O)[O-] (nitric acid) = CS(=O)(=O)c1cccc(-c2ccccc2[N+](=O)[O-])n1 + O (water): nitration of the aromatic ring with nitric acid; -111; -104
- CS(=O)(=O)c1cccc(-c2ccccc2)n1 + ClCl (chlorine) = CS(=O)(=O)c1ccc(Cl)c(-c2ccccc2)n1 + Cl (hydrogen chloride): chlorination of the aromatic ring; -104; -102
- CS(=O)(=O)c1cccc(-c2ccccc2)n1 + ClCl (chlorine) = CS(=O)(=O)c1cccc(-c2cccc(Cl)c2)n1 + Cl (hydrogen chloride): chlorination of the aromatic ring; -122; -119
- CS(=O)(=O)c1cccc(-c2ccccc2)n1 + ClCl (chlorine) = O=S(=O)(CCl)c1cccc(-c2ccccc2)n1 + Cl (hydrogen chloride): chlorination of a saturated carbon; -98; -94
- CS(=O)(=O)c1cccc(-c2ccccc2)n1 + O[N+](=O)[O-] (nitric acid) = CS(=O)(=O)c1cccc(-c2cccc([N+](=O)[O-])c2)n1 + O (water): nitration of the aromatic ring with nitric acid; -126; -119
- CS(=O)(=O)c1cccc(C#N)n1 + O[N+](=O)[O-] (nitric acid) = CS(=O)(=O)c1cc([N+](=O)[O-])cc(C#N)n1 + O (water): nitration of the aromatic ring with nitric acid; -98; -92
- CS(=O)(=O)c1cccc(C#N)n1 + ClCl (chlorine) = CS(=O)(=O)c1cc(Cl)cc(C#N)n1 + Cl (hydrogen chloride): chlorination of the aromatic ring; -114; -112
- CS(=O)(=O)c1cccc(C#N)n1 + O (water) = CS(=O)(=O)c1cccc(C(N)=O)n1: addition of water to the C≡N bond; -106; -58
- CS(=O)(=O)c1cccc(C#N)n1 + ClCl (chlorine) = CS(=O)(=O)c1nc(C#N)ccc1Cl + Cl (hydrogen chloride): chlorination of the aromatic ring; -100; -97
- CS(=O)(=O)c1cccc(C#N)n1 + ClCl (chlorine) = N#Cc1cccc(S(=O)(=O)CCl)n1 + Cl (hydrogen chloride): chlorination of a saturated carbon; -96; -92
- CS(=O)(=O)c1cccc(C#N)n1 + C (methane) = C#N (hydrogen cyanide) + Cc1cccc(S(C)(=O)=O)n1: exchange of groups with methane; 9; 5
- CS(=O)(=O)c1cccc(C#N)n1 + O[N+](=O)[O-] (nitric acid) = CS(=O)(=O)c1nc(C#N)ccc1[N+](=O)[O-] + O (water): nitration of the aromatic ring with nitric acid; -71; -65
- CS(=O)(=O)c1cccc(C(=O)O)n1 + ClCl (chlorine) = O=C(O)c1cccc(S(=O)(=O)CCl)n1 + Cl (hydrogen chloride): chlorination of a saturated carbon; -96; -92
- CS(=O)(=O)c1cccc(C(=O)O)n1 + ClCl (chlorine) = CS(=O)(=O)c1cc(Cl)cc(C(=O)O)n1 + Cl (hydrogen chloride): chlorination of the aromatic ring; -115; -113
- CS(=O)(=O)c1cccc(C(=O)O)n1 + O[N+](=O)[O-] (nitric acid) = CS(=O)(=O)c1ccc([N+](=O)[O-])c(C(=O)O)n1 + O (water): nitration of the aromatic ring with nitric acid; -74; -69
- CS(=O)(=O)c1cccc(C(=O)O)n1 = CS(=O)(=O)c1ccccn1 (2-methylsulfonylpyridine) + O=C=O (carbon dioxide): loss of carbon dioxide; -22; -68
- CS(=O)(=O)c1cccc(C(=O)O)n1 + O[N+](=O)[O-] (nitric acid) = CS(=O)(=O)c1nc(C(=O)O)ccc1[N+](=O)[O-] + O (water): nitration of the aromatic ring with nitric acid; -76; -69
- CS(=O)(=O)c1cccc(C(=O)O)n1 + ClCl (chlorine) = CS(=O)(=O)c1ccc(Cl)c(C(=O)O)n1 + Cl (hydrogen chloride): chlorination of the aromatic ring; -94; -92
- CS(=O)(=O)c1cccc(C(=O)O)n1 + C (methane) = Cc1cccc(S(C)(=O)=O)n1 + O=CO (formic acid): exchange of groups with methane; 26; 14
- CS(=O)(=O)c1cccc(C(=O)O)n1 + CN (methylamine) = CNC(=O)c1cccc(S(C)(=O)=O)n1 + O (water): condensation of the acid with methylamine; -46; -45